Computed bond dissociation enthalpies (gas phase, 298.15 K, ±0.4 kcal/mol):

CC(O)CCCO:

| bond | radicals formed | bond dissociation enthalpy (kcal/mol) |
| --- | --- | --- |
| C-C | [CH2]CC(C)O + [CH2]O | 87.1 |
| C-C | [CH3] + O[CH]CCCO | 87.6 |
| C-C | C[CH]O + [CH2]CCO | 87.8 |
| C-C | [CH2]C(C)O + [CH2]CO | 91.5 |
| C-H | CC(O)CC[CH]O + [H] | 94.0 |
| C-H | C[C](O)CCCO + [H] | 94.2 |
| C-O | [CH2]CCC(C)O + [OH] | 96.0 |
| C-O | C[CH]CCCO + [OH] | 97.2 |
| C-H | CC(O)C[CH]CO + [H] | 99.0 |
| C-H | CC(O)[CH]CCO + [H] | 99.8 |
| C-H | [CH2]C(O)CCCO + [H] | 102.3 |
| O-H | CC(O)CCC[O] + [H] | 105.2 |
| O-H | CC([O])CCCO + [H] | 106.1 |

CC(O)CCO:

| bond | radicals formed | bond dissociation enthalpy (kcal/mol) |
| --- | --- | --- |
| C-C | [CH3] + O[CH]CCO | 85.8 |
| C-C | C[CH]O + [CH2]CO | 88.3 |
| C-C | [CH2]C(C)O + [CH2]O | 88.8 |
| C-H | C[C](O)CCO + [H] | 92.8 |
| C-H | CC(O)C[CH]O + [H] | 93.4 |
| C-O | [CH2]CC(C)O + [OH] | 95.2 |
| C-O | C[CH]CCO + [OH] | 97.2 |
| C-H | CC(O)[CH]CO + [H] | 101.1 |
| C-H | [CH2]C(O)CCO + [H] | 102.7 |
| O-H | CC(O)CC[O] + [H] | 105.7 |
| O-H | CC([O])CCO + [H] | 106.3 |

CC(O)CCc1ccccc1:

| bond | radicals formed | bond dissociation enthalpy (kcal/mol) |
| --- | --- | --- |
| C-C | [CH2]C(C)O + [CH2]c1ccccc1 | 78.6 |
| C-C | [CH3] + O[CH]CCc1ccccc1 | 87.0 |
| C-C | C[CH]O + [CH2]Cc1ccccc1 | 87.4 |
| C-H | CC(O)C[CH]c1ccccc1 + [H] | 88.0 |
| C-H | C[C](O)CCc1ccccc1 + [H] | 94.0 |
| C-O | C[CH]CCc1ccccc1 + [OH] | 96.3 |
| C-H | CC(O)[CH]Cc1ccccc1 + [H] | 100.2 |
| C-H | [CH2]C(O)CCc1ccccc1 + [H] | 102.0 |
| C-C | [CH2]CC(C)O + [c]1ccccc1 | 102.6 |
| O-H | CC([O])CCc1ccccc1 + [H] | 106.0 |
| C-H | CC(O)CCc1[c]cccc1 + [H] | 112.3 |
| C-H | CC(O)CCc1c[c]ccc1 + [H] | 112.3 |
| C-H | CC(O)CCc1cc[c]cc1 + [H] | 112.8 |

CC(O)CN:

| bond | radicals formed | bond dissociation enthalpy (kcal/mol) |
| --- | --- | --- |
| C-C | C[CH]O + [CH2]N | 81.9 |
| C-C | [CH3] + NC[CH]O | 86.3 |
| C-N | [CH2]C(C)O + [NH2] | 89.0 |
| C-H | C[C](O)CN + [H] | 92.8 |
| C-H | CC(O)[CH]N + [H] | 93.8 |
| C-O | C[CH]CN + [OH] | 98.8 |
| N-H | CC(O)C[NH] + [H] | 100.3 |
| C-H | [CH2]C(O)CN + [H] | 102.7 |
| O-H | CC([O])CN + [H] | 107.5 |

CC(O)Cc1ccccc1:

| bond | radicals formed | bond dissociation enthalpy (kcal/mol) |
| --- | --- | --- |
| C-C | C[CH]O + [CH2]c1ccccc1 | 75.8 |
| C-C | [CH3] + O[CH]Cc1ccccc1 | 87.9 |
| C-H | CC(O)[CH]c1ccccc1 + [H] | 90.5 |
| C-H | C[C](O)Cc1ccccc1 + [H] | 94.3 |
| C-O | C[CH]Cc1ccccc1 + [OH] | 97.3 |
| C-H | [CH2]C(O)Cc1ccccc1 + [H] | 102.8 |
| C-C | [CH2]C(C)O + [c]1ccccc1 | 104.8 |
| O-H | CC([O])Cc1ccccc1 + [H] | 107.3 |
| C-H | CC(O)Cc1[c]cccc1 + [H] | 112.5 |
| C-H | CC(O)Cc1c[c]ccc1 + [H] | 112.6 |
| C-H | CC(O)Cc1cc[c]cc1 + [H] | 113.0 |

CC(O)Cl:

| bond | radicals formed | bond dissociation enthalpy (kcal/mol) |
| --- | --- | --- |
| C-Cl | C[CH]O + [Cl] | 84.4 |
| C-C | [CH3] + O[CH]Cl | 89.0 |
| C-H | C[C](O)Cl + [H] | 94.7 |
| C-O | C[CH]Cl + [OH] | 96.3 |
| C-H | [CH2]C(O)Cl + [H] | 102.4 |
| O-H | CC([O])Cl + [H] | 106.4 |

CC(O)F:

| bond | radicals formed | bond dissociation enthalpy (kcal/mol) |
| --- | --- | --- |
| C-C | [CH3] + O[CH]F | 93.2 |
| C-H | C[C](O)F + [H] | 97.8 |
| C-H | [CH2]C(O)F + [H] | 104.1 |
| C-O | C[CH]F + [OH] | 104.2 |
| O-H | CC([O])F + [H] | 105.7 |
| C-F | C[CH]O + [F] | 119.0 |

CC(O)N(C)C:

| bond | radicals formed | bond dissociation enthalpy (kcal/mol) |
| --- | --- | --- |
| C-N | C[N]C(C)O + [CH3] | 78.7 |
| C-N | C[CH]O + C[N]C | 80.2 |
| C-C | [CH3] + CN(C)[CH]O | 85.4 |
| C-H | [CH2]N(C)C(C)O + [H] | 92.4 |
| C-O | C[CH]N(C)C + [OH] | 92.6 |
| C-H | C[C](O)N(C)C + [H] | 93.8 |
| C-H | [CH2]C(O)N(C)C + [H] | 102.2 |
| O-H | CC([O])N(C)C + [H] | 106.1 |